Conformers of Cc1ccccc1S(C)(=O)=O, calculated (gas phase, atoms numbered as in the SMILES, hydrogens last, ±0.004 eV)

conformer  shape             ΔE (eV)
1          C6-C7-S8-C9 102°  0.000
2          C6-C7-S8-C9 2°    0.098